Computed positions (nm) and forces (kJ/mol/nm, ±9), distorted molecules. Atoms in the order of the SMILES, hydrogens last

COC(CNC(C)=O)(OC)C(F)F:

Energy above the relaxed shape: 294.4 kJ/mol

Positions:
C1 -0.1610 -0.0409 0.2763
O2 -0.0466 -0.0110 0.2144
C3 -0.0565 0.0329 0.0738
C4 0.0979 0.0619 0.0421
N5 0.1102 0.0816 -0.0948
C6 0.1986 -0.0055 -0.1637
C7 0.2071 0.0334 -0.3220
O8 0.2673 -0.0962 -0.1198
O9 -0.1006 -0.0678 -0.0053
C10 -0.0441 -0.1931 -0.0031
C11 -0.1629 0.1380 0.0601
F12 -0.1431 0.1859 -0.0728
F13 -0.1205 0.2418 0.1494
H14 -0.2239 -0.1078 0.2089
H15 -0.2306 0.0355 0.2991
H16 -0.1429 -0.0908 0.3793
H17 0.1488 -0.0095 0.0736
H18 0.1093 0.1711 0.0915
H19 0.0520 0.1379 -0.1593
H20 0.3185 0.0607 -0.3406
H21 0.2009 -0.0638 -0.3764
H22 0.1246 0.1027 -0.3467
H23 0.0562 -0.1855 -0.0292
H24 -0.0315 -0.2486 0.0956
H25 -0.0843 -0.2699 -0.0680
H26 -0.2614 0.1060 0.0779

Forces:
C1 -2763 -3224 1353
O2 2242 1595 -1822
C3 2009 -2488 2493
C4 -7752 10254 -636
N5 2507 -2013 -3674
C6 -352 1421 -2299
C7 1376 -1494 1715
O8 -878 900 446
O9 -2687 -404 -905
C10 1376 -2157 1940
C11 4302 2777 -743
F12 -1160 -105 1895
F13 -1458 -1324 -1632
H14 604 47 972
H15 -264 1628 188
H16 25 485 -1862
H17 4554 -5722 2864
H18 486 -2661 -346
H19 475 -493 1492
H20 -2099 351 268
H21 -441 735 324
H22 937 -147 -330
H23 1946 134 -852
H24 -911 1168 -473
H25 -897 717 -433
H26 -1177 20 56

O=C(O)[C@@H](Cl)N[SiH3]:

Energy above the relaxed shape: 15.4 kJ/mol

Positions:
O1 0.2277 0.0879 -0.0089
C2 0.1756 -0.0069 0.0431
O3 0.2414 -0.1054 0.1051
C4 0.0256 -0.0284 0.0464
Cl5 -0.0236 0.0292 0.2157
N6 -0.0366 0.0402 -0.0579
Si7 -0.2050 0.0233 -0.0946
H8 0.3351 -0.0822 0.1029
H9 0.0004 -0.1339 0.0481
H10 0.0122 0.1257 -0.0807
H11 -0.2248 0.0783 -0.2296
H12 -0.3030 0.1000 0.0095
H13 -0.2341 -0.1211 -0.0896

Forces:
O1 0 -13 9
C2 -19 4 1
O3 -6 22 -12
C4 26 -25 64
Cl5 16 -6 -24
N6 -102 6 -22
Si7 -1017 832 1129
H8 2 -7 0
H9 -1 -2 -1
H10 1 22 -5
H11 -14 15 44
H12 1128 -890 -1213
H13 -15 43 30

O=[N+]([O-])C1=CCC[C@@H]1C1CCC1:

Energy above the relaxed shape: 107.1 kJ/mol

Positions:
O1 -0.2738 -0.1121 0.0300
N2 -0.1781 -0.1907 0.0212
O3 -0.1871 -0.3059 0.0508
C4 -0.0513 -0.1520 -0.0451
C5 0.0416 -0.2388 -0.0773
C6 0.1587 -0.1643 -0.1321
C7 0.0988 -0.0303 -0.1702
C8 -0.0234 -0.0081 -0.0773
C9 0.0124 0.0624 0.0594
C10 -0.0967 0.1063 0.1502
C11 -0.0131 0.2370 0.1817
C12 0.0402 0.2131 0.0378
H13 0.0355 -0.3435 -0.0560
H14 0.2348 -0.1484 -0.0635
H15 0.2021 -0.2101 -0.2252
H16 0.1675 0.0542 -0.1613
H17 0.0592 -0.0261 -0.2736
H18 -0.1119 0.0462 -0.1160
H19 0.0966 0.0088 0.1086
H20 -0.1088 0.0338 0.2379
H21 -0.1866 0.1248 0.1069
H22 0.0593 0.2270 0.2591
H23 -0.0742 0.3284 0.1881
H24 -0.0090 0.2622 -0.0393
H25 0.1511 0.2423 0.0290

Forces:
O1 1219 260 -137
N2 -626 1110 -1265
O3 19 -2137 929
C4 -2063 1265 261
C5 674 -484 291
C6 -792 -480 -2988
C7 -999 1789 -503
C8 59 -464 1822
C9 544 330 -3356
C10 2349 -1714 4903
C11 -2423 218 -2001
C12 4781 -220 2282
H13 97 -290 46
H14 1417 -121 1426
H15 -227 114 1010
H16 110 -183 -4
H17 382 -382 403
H18 627 -408 -194
H19 -542 484 -145
H20 -350 1030 -955
H21 -2376 546 -1348
H22 433 -97 399
H23 365 -290 501
H24 -1334 517 -1191
H25 -1343 -394 -186

C=CC[C@@H](O)CC(=O)CC(N)=O:

Energy above the relaxed shape: 22.4 kJ/mol

Positions:
C1 0.2763 0.1889 -0.1972
C2 0.2264 0.0661 -0.2142
C3 0.0826 0.0353 -0.2505
C4 0.0138 -0.0493 -0.1470
O5 0.0789 -0.1755 -0.1388
C6 0.0083 0.0175 -0.0125
C7 -0.0620 -0.0657 0.0963
O8 -0.1089 -0.1739 0.0734
C9 -0.0743 0.0002 0.2304
C10 -0.2141 0.0026 0.2926
N11 -0.2774 -0.1161 0.2898
O12 -0.2583 0.1034 0.3437
H13 0.2115 0.2769 -0.2110
H14 0.3778 0.2015 -0.1729
H15 0.2904 -0.0221 -0.2005
H16 0.0794 -0.0194 -0.3455
H17 0.0265 0.1280 -0.2613
H18 -0.0907 -0.0663 -0.1790
H19 0.0280 -0.2309 -0.0844
H20 0.1102 0.0411 0.0257
H21 -0.0451 0.1168 -0.0165
H22 -0.0364 0.1062 0.2339
H23 -0.0069 -0.0622 0.2953
H24 -0.2476 -0.1888 0.2259
H25 -0.3748 -0.1161 0.3239

Forces:
C1 -1505 -108 -422
C2 -99 -430 -63
C3 719 112 -172
C4 -893 -710 98
O5 1257 1231 -1184
C6 41 665 1249
C7 305 1781 -1003
O8 -314 -1117 -129
C9 1022 620 1084
C10 485 -23 -233
N11 -1467 -406 383
O12 -13 -15 40
H13 474 -394 111
H14 971 320 265
H15 -225 443 -63
H16 6 147 132
H17 -20 86 -107
H18 265 78 -17
H19 -1060 -947 1047
H20 -484 -121 -257
H21 405 -848 -27
H22 -324 -1155 -249
H23 -605 587 -253
H24 28 244 170
H25 1029 -40 -397

C=C(S)CO/C=C\[Si](C)(C)C:

Energy above the relaxed shape: 328.7 kJ/mol

Positions:
C1 0.3352 0.2846 -0.0588
C2 0.2846 0.1618 -0.0156
S3 0.3427 0.0168 -0.0833
C4 0.1888 0.1690 0.1008
O5 0.0734 0.0846 0.0912
C6 -0.0076 0.1357 -0.0091
C7 -0.1150 0.0468 -0.0668
Si8 -0.1662 -0.1128 -0.0059
C9 -0.2951 -0.1758 -0.1285
C10 -0.0054 -0.2339 -0.0186
C11 -0.2179 -0.0948 0.1639
H12 0.3002 0.3669 -0.0083
H13 0.4193 0.2941 -0.1513
H14 0.2203 -0.0454 -0.0547
H15 0.1575 0.2656 0.1171
H16 0.2255 0.1160 0.1954
H17 0.0094 0.2295 -0.0435
H18 -0.1419 0.1046 -0.1612
H19 -0.3796 -0.1018 -0.1112
H20 -0.2250 -0.1961 -0.2198
H21 -0.3150 -0.2694 -0.0971
H22 0.0384 -0.2151 -0.1241
H23 0.0700 -0.2041 0.0583
H24 -0.0379 -0.3350 -0.0054
H25 -0.2419 -0.2031 0.2000
H26 -0.3172 -0.0356 0.1650
H27 -0.1366 -0.0501 0.2346

Forces:
C1 1815 -3662 -2564
C2 975 3737 -453
S3 -1460 -1574 273
C4 1120 -4172 1787
O5 -1011 1332 -1825
C6 -4221 -7434 -296
C7 4329 6197 -104
Si8 2181 -1966 -1527
C9 2277 2730 -194
C10 -390 2370 -868
C11 -1184 -594 2738
H12 -395 2025 743
H13 -2495 -255 2768
H14 1247 131 -403
H15 -412 2213 507
H16 611 1445 -1096
H17 716 2552 -960
H18 -456 -1054 1191
H19 836 -1054 -1460
H20 -1966 1229 834
H21 -1393 -3030 1053
H22 -587 -534 1619
H23 -541 -333 -587
H24 117 -684 -19
H25 284 1780 -242
H26 1576 -750 363
H27 -1573 -646 -1276

C=NC(=O)CC(=C)C:

Energy above the relaxed shape: 133.8 kJ/mol

Positions:
C1 0.0847 -0.1701 -0.1757
N2 -0.0357 -0.1290 -0.1759
C3 -0.0751 0.0002 -0.1494
O4 -0.0545 0.0943 -0.2188
C5 -0.1342 0.0173 -0.0067
C6 -0.0164 0.0273 0.0994
C7 0.0198 -0.0667 0.1682
C8 0.0442 0.1636 0.0973
H9 0.1189 -0.2614 -0.2141
H10 0.1660 -0.0910 -0.1433
H11 -0.1957 0.1049 -0.0074
H12 -0.1871 -0.0846 0.0224
H13 0.0975 -0.0558 0.2530
H14 -0.0369 -0.1566 0.1828
H15 0.0852 0.1880 -0.0012
H16 -0.0172 0.2479 0.1173
H17 0.1231 0.1717 0.1649

Forces:
C1 752 4266 1021
N2 133 -1621 -1099
C3 357 -331 3273
O4 111 1042 -1564
C5 614 -3436 838
C6 -3708 7172 -6304
C7 3198 -5896 7124
C8 537 -142 -1320
H9 -63 -1370 -187
H10 -1114 -1665 -553
H11 -449 264 228
H12 464 2238 -703
H13 -950 10 -1629
H14 -66 -503 -561
H15 -11 -266 -46
H16 -1232 300 304
H17 1428 -62 1177